Geometry and vibrations, computed (isolated molecules, Å, at the energy minimum):

CC(C)[C@@H](Cc1ccc(C#N)cc1)N=O, C12H14N2O

Harmonic vibrations (cm^-1): 22, 40, 43, 53, 65, 125, 148, 176, 229, 230, 263, 294, 310, 355, 382, 406, 419, 440, 475, 512, 548, 559, 582, 656, 716, 749, 828, 837, 848, 855, 885, 933, 958, 972, 978, 990, 1018, 1041, 1049, 1123, 1149, 1158, 1197, 1200, 1220, 1231, 1239, 1279, 1316, 1322, 1342, 1357, 1363, 1383, 1410, 1428, 1446, 1484, 1494, 1504, 1513, 1522, 1549, 1589, 1614, 1662, 2281, 3028, 3034, 3034, 3041, 3056, 3106, 3111, 3112, 3124, 3127, 3177, 3188, 3210, 3211
Zero-point energy: 621.6 kJ/mol
Entropy at 298.15 K (vibrations below 60 cm^-1 counted as 60): 517.0 J/(mol K)
Rotational constants (GHz): 1.607, 0.269, 0.254

29
CC(C)[C@@H](Cc1ccc(C#N)cc1)N=O C12H14N2O
H 0.845 -0.070 -1.599
C -2.121 4.795 0.810
C 2.192 -2.318 -1.065
C 0.271 2.116 -0.146
H 1.341 1.960 -0.191
C -1.967 1.310 -0.477
H 1.048 -0.606 0.868
H 2.000 -1.827 -2.017
H 0.448 4.123 0.600
N -0.902 -1.397 0.941
C 0.932 -2.484 -0.225
H 0.335 -3.526 1.597
H 1.961 -2.844 1.645
H -0.772 -0.766 -1.591
H 2.941 -1.736 -0.525
C 1.229 -3.338 1.004
H -3.543 2.688 0.011
C -0.592 1.092 -0.539
C -1.603 3.538 0.354
O -0.916 -0.950 2.062
C -0.223 3.333 0.298
H 2.625 -3.294 -1.281
H 0.167 -2.987 -0.824
C 0.359 -1.129 0.197
C -0.038 -0.234 -0.983
C -2.477 2.523 -0.036
H 1.641 -4.301 0.705
N -2.537 5.811 1.179
H -2.646 0.521 -0.771

CC(C)C[C@@H](C#N)N=O, C6H10N2O

Harmonic vibrations (cm^-1): 46, 62, 93, 122, 211, 221, 236, 261, 298, 359, 418, 433, 510, 511, 603, 826, 841, 918, 936, 971, 972, 995, 1067, 1144, 1164, 1206, 1236, 1273, 1333, 1356, 1381, 1396, 1411, 1428, 1486, 1496, 1504, 1513, 1520, 1598, 2297, 3029, 3031, 3034, 3042, 3085, 3098, 3104, 3108, 3116, 3120
Zero-point energy: 409.2 kJ/mol
Entropy at 298.15 K (vibrations below 60 cm^-1 counted as 60): 419.9 J/(mol K)
Rotational constants (GHz): 2.083, 1.072, 0.846

19
CC(C)C[C@@H](C#N)N=O C6H10N2O
H 0.011 2.689 -0.395
H -1.286 2.593 0.796
H 0.375 2.253 1.276
C 0.682 -1.402 -0.751
H -0.351 -0.090 2.162
N -1.180 -1.834 -2.538
H 0.532 -2.043 0.117
C -0.557 0.663 0.144
C -0.354 -1.649 -1.752
O 2.775 -2.211 -0.551
H 1.524 0.159 0.419
H -1.290 0.586 -0.664
H 1.111 0.640 -1.226
N 2.024 -1.747 -1.364
C -1.089 -0.089 1.357
H -1.993 0.389 1.733
H -1.342 -1.123 1.124
C -0.352 2.137 0.471
C 0.761 0.077 -0.358

CC(C)C[C@@H](CCl)N=O, C6H12ClNO

Harmonic vibrations (cm^-1): 39, 65, 74, 109, 128, 226, 247, 253, 273, 334, 360, 408, 423, 522, 570, 765, 800, 844, 867, 935, 972, 978, 1014, 1056, 1078, 1141, 1166, 1205, 1221, 1262, 1276, 1326, 1348, 1365, 1381, 1400, 1410, 1426, 1472, 1481, 1496, 1502, 1512, 1522, 1595, 3020, 3027, 3028, 3038, 3068, 3087, 3092, 3100, 3105, 3114, 3121, 3156
Zero-point energy: 465.4 kJ/mol
Entropy at 298.15 K (vibrations below 60 cm^-1 counted as 60): 436.0 J/(mol K)
Rotational constants (GHz): 2.555, 0.653, 0.594

21
CC(C)C[C@@H](CCl)N=O C6H12ClNO
H -0.734 1.289 0.076
H 0.232 2.065 2.191
C -0.526 0.245 0.328
C 0.718 -0.101 -1.851
H 1.691 -0.271 -1.392
H 0.703 -0.636 -2.800
H -2.577 -0.854 -1.094
H -1.971 0.539 -1.994
Cl 1.989 1.135 3.439
C -0.427 -0.570 -0.961
N 0.911 -1.193 1.645
C 0.505 1.047 2.453
H -1.720 -1.089 -2.619
H -0.250 -1.615 -0.694
H -0.269 0.607 3.076
H 0.623 0.965 -2.068
C 0.723 0.218 1.207
O 1.889 -1.719 1.176
H -1.373 -0.115 0.919
H 1.614 0.543 0.671
C -1.753 -0.492 -1.709

CC(C)C[C@@H](CF)N=O, C6H12FNO

Harmonic vibrations (cm^-1): 37, 67, 83, 126, 136, 229, 248, 268, 310, 343, 363, 413, 429, 558, 578, 804, 840, 888, 935, 971, 979, 1037, 1068, 1069, 1104, 1170, 1186, 1207, 1253, 1284, 1290, 1350, 1356, 1382, 1402, 1409, 1423, 1427, 1476, 1496, 1503, 1508, 1512, 1521, 1595, 3020, 3027, 3028, 3037, 3061, 3068, 3084, 3100, 3105, 3115, 3119, 3121
Zero-point energy: 469.6 kJ/mol
Entropy at 298.15 K (vibrations below 60 cm^-1 counted as 60): 426.1 J/(mol K)
Rotational constants (GHz): 2.614, 0.883, 0.773

21
CC(C)C[C@@H](CF)N=O C6H12FNO
H 0.354 2.297 1.631
H 0.048 1.270 -1.223
F -1.133 -3.600 -0.256
C -0.523 -0.001 0.401
H -2.358 -2.080 0.215
O -0.039 -1.295 -2.541
H -1.571 0.310 0.384
C 0.074 2.408 0.582
C 0.342 1.117 -0.181
H -1.075 -2.457 1.396
C 1.826 0.770 -0.146
N -0.894 -1.148 -1.703
H 2.421 1.615 -0.490
C -0.406 -1.345 -0.311
C -1.312 -2.363 0.337
H 2.064 -0.081 -0.782
H 0.620 -1.713 -0.346
H 2.140 0.535 0.874
H -0.980 2.681 0.542
H -0.251 -0.152 1.450
H 0.653 3.232 0.167

CC(C)C[C@@H](N=O)C1CCC1, C9H17NO

Harmonic vibrations (cm^-1): 38, 58, 82, 88, 111, 149, 199, 238, 266, 292, 306, 332, 398, 407, 429, 476, 610, 650, 787, 787, 829, 848, 910, 931, 940, 957, 961, 973, 985, 989, 1058, 1083, 1102, 1122, 1156, 1198, 1205, 1208, 1232, 1259, 1262, 1264, 1272, 1291, 1293, 1324, 1350, 1376, 1386, 1397, 1409, 1426, 1477, 1484, 1491, 1496, 1501, 1512, 1518, 1521, 1580, 3010, 3020, 3027, 3031, 3033, 3054, 3058, 3064, 3068, 3072, 3100, 3105, 3111, 3118, 3122, 3125, 3138
Zero-point energy: 655.2 kJ/mol
Entropy at 298.15 K (vibrations below 60 cm^-1 counted as 60): 463.2 J/(mol K)
Rotational constants (GHz): 1.734, 0.649, 0.501

28
CC(C)C[C@@H](N=O)C1CCC1 C9H17NO
H -0.743 2.305 2.053
H -2.960 3.080 0.080
H 0.759 -0.246 -1.667
C -0.818 1.489 0.031
H -2.296 0.254 1.063
H -0.632 3.597 0.844
H -2.846 0.671 -0.574
C 0.296 -0.627 -0.752
C -1.056 2.619 1.057
H 1.332 -2.645 -2.330
C -2.269 1.014 0.281
H 2.606 -1.041 0.852
H -0.218 -3.143 -1.650
H 1.273 -3.920 -1.113
C -2.573 2.417 0.852
H 0.486 -2.282 0.578
N 1.549 1.289 0.160
C 2.464 -1.710 0.005
C 0.990 -1.919 -0.324
H -3.215 2.477 1.727
C 0.832 -2.970 -1.415
H 2.937 -2.660 0.252
O 2.039 1.591 1.223
H 2.990 -1.284 -0.851
H -0.719 1.900 -0.976
C 0.300 0.490 0.283
H 0.235 0.112 1.308
H -0.743 -0.856 -0.999

CC(C)C[C@@H](N=O)P(C)C, C7H16NOP

Harmonic vibrations (cm^-1): 38, 44, 80, 112, 134, 183, 191, 202, 227, 238, 245, 276, 288, 320, 360, 394, 414, 430, 610, 676, 720, 733, 816, 843, 848, 884, 912, 932, 966, 970, 977, 997, 1070, 1134, 1153, 1204, 1214, 1258, 1314, 1321, 1336, 1341, 1380, 1391, 1409, 1426, 1463, 1468, 1475, 1478, 1481, 1495, 1502, 1512, 1520, 1547, 3013, 3020, 3028, 3033, 3035, 3035, 3041, 3067, 3101, 3106, 3112, 3121, 3123, 3126, 3130, 3139
Zero-point energy: 587.3 kJ/mol
Entropy at 298.15 K (vibrations below 60 cm^-1 counted as 60): 478.1 J/(mol K)
Rotational constants (GHz): 1.793, 0.667, 0.554

26
CC(C)C[C@@H](N=O)P(C)C C7H16NOP
H -3.203 0.794 -1.429
C 2.856 -0.866 1.385
C 0.651 -0.576 2.535
H 1.106 -2.044 1.048
H -0.424 -0.747 2.499
O -2.449 0.279 0.919
H -3.060 0.354 -3.142
C -0.557 1.839 -2.188
C -0.618 -0.301 -0.263
H -3.153 -0.910 -1.916
P -0.932 0.043 -2.076
H 0.815 0.485 2.731
H 1.101 0.877 0.204
H 0.504 2.006 -2.009
C 1.345 -0.994 1.244
H 3.223 -1.469 2.216
C -2.762 0.084 -2.128
C 0.872 -0.180 0.039
H 1.439 -0.495 -0.842
H -1.139 2.443 -1.495
H 3.369 -1.189 0.479
H 3.134 0.172 1.578
N -1.378 0.684 0.511
H -0.774 2.154 -3.209
H -1.014 -1.302 -0.068
H 1.047 -1.140 3.379